# Reaction enthalpies from bond strengths (computed, isolated molecules, 298.15 K, bond dissociation enthalpies in kcal/mol, from a machine-learned potential, ±0.5 kcal/mol)

OC(O)(O)Cc1ccncc1 + CCl → C + OC(O)(O)C(Cl)c1ccncc1: ΔH -2.9 kcal/mol
  broken: H-C in OC(O)(O)Cc1ccncc1 92.8, C-Cl in CCl 83.6
  formed: H-C in C 104.7, C-Cl in OC(O)(O)C(Cl)c1ccncc1 74.6

OC(O)(S)CBr + Cl → ClCBr + OC(O)S: ΔH 16.3 kcal/mol
  broken: C-C in OC(O)(S)CBr 86.2, Cl-H in Cl 103.0
  formed: C-Cl in ClCBr 79.5, C-H in OC(O)S 93.4